**Calculated isomers (isolated molecules, 298.15 K)**

**C5H5ClF2O2 (±1.9 kJ/mol)**

| isomer | ΔH relative to the lowest isomer listed (kJ/mol) |
| --- | --- |
| O=C(Cl)CCC(=O)C(F)F | 0.0 |
| O=C(/C=C(\O)Cl)CC(F)F | 5.0 |
| O=C(CCl)CC(=O)C(F)F | 44.9 |

**C7H4F3NO3 (±3 kJ/mol)**

| isomer | ΔH relative to the lowest isomer listed (kJ/mol) |
| --- | --- |
| O=C(O)c1ccc(OC(F)(F)F)nc1 | 0.0 |
| C#C[C@H]1C(=O)NC(=O)[C@@H]1OC(F)(F)F | 171.1 |
| O=[N+]([O-])Oc1ccc(C(F)(F)F)cc1 | 434.1 |

**C12H21ClN4O3S2 (±1.3 kJ/mol)**

| isomer | ΔH relative to the lowest isomer listed (kJ/mol) |
| --- | --- |
| CO[C@H](S[C@H]1C[C@@H](C)C[C@@]1(Cl)CCS(C)(=O)=O)c1nnn[nH]1 | 0.0 |
| CO[C@H](S[C@@H]1C[C@H](C)C[C@@]1(Cl)CCS(C)(=O)=O)c1nnn[nH]1 | 11.3 |
| CO[C@H](S[C@H]1C[C@@H](C)C[C@]1(Cl)CCS(C)(=O)=O)c1nnn[nH]1 | 15.0 |
| CO[C@H](S[C@H]1C[C@H](C)C[C@@]1(Cl)CCS(C)(=O)=O)c1nnn[nH]1 | 15.7 |

**C7H16N4 (±0.9 kJ/mol)**

| isomer | ΔH relative to the lowest isomer listed (kJ/mol) |
| --- | --- |
| C=C[C@H]1N[C@@H](N(C)C)N[C@@H]1N | 0.0 |
| C=C[C@H]1N[C@H](N(C)C)N[C@@H]1N | 1.1 |
| C=C[C@H]1N[C@@H](N(C)C)N[C@H]1N | 1.8 |
| C=C[C@H]1N[C@H](N(C)C)N[C@H]1N | 4.0 |

**C8H13NO2 (±0.9 kJ/mol)**

| isomer | ΔH relative to the lowest isomer listed (kJ/mol) |
| --- | --- |
| CC(=O)C/C=C\CNC(C)=O | 0.0 |
| CC(=O)C/C=C/CNC(C)=O | 6.7 |

**C6H5NO4 (±2 kJ/mol)**

| isomer | ΔH relative to the lowest isomer listed (kJ/mol) |
| --- | --- |
| O=Cn1c(O)ccc1C(=O)O | 0.0 |
| CC(=O)c1cc(C(=O)O)on1 | 147.5 |